## Proton affinities of CC(C)CCO (computed, isolated molecules, 298.15 K, machine-learned potential, ±0.4 kcal/mol)

ion formed: atom, proton affinity (kcal/mol)
- CC(C)CC[OH2+]: O, 190.8